Geometry of O=S(=O)(CCCC[C@@H]1C[C@@H]2CCCC[C@H]12)c1nc[nH]n1, C14H23N3O2S (computed, gas phase, Å, at the energy minimum):

Rotational constants (GHz): 0.606, 0.120, 0.108

43
C14H23N3O2S
C -1.0540 -4.1641 -2.0402
H -2.9145 0.1835 0.1958
C 1.0005 -4.3034 -2.3476
H -0.2922 3.7511 2.1626
H -1.9948 0.8718 -1.1254
H -1.1534 3.2905 -0.0990
H -1.4669 -2.6601 0.3256
H -1.5308 1.6456 1.7283
C 1.9105 1.1619 1.5136
H 4.0224 1.5971 1.4277
H -3.2192 -2.3855 0.3225
S -2.6048 -3.9707 -1.2019
C -0.7793 0.0968 0.4606
H -1.2703 -1.3968 -1.8346
C 0.4364 3.2556 1.5179
H 0.5017 1.6318 3.0771
H 2.0723 -4.3107 -2.2572
N -0.9819 -4.4856 -3.3170
H -0.8199 -0.6831 1.2264
C -2.3313 -2.4692 -0.3083
H 1.8490 0.9449 0.4441
C -2.0225 0.0377 -0.4203
C -0.3221 2.7045 0.2891
O -2.7151 -5.0415 -0.2606
H 1.4535 4.9743 0.7173
H 0.0994 -0.1157 -0.1543
C -0.6348 1.4455 1.1337
H -3.0148 -1.2015 -1.8855
N 0.1354 -4.0336 -1.3930
O -3.6102 -3.7669 -2.1963
H 0.7195 -4.8252 -4.3932
H 0.3574 2.4640 -0.5314
H 3.1930 2.3601 2.7763
H 1.9035 4.5559 2.3591
C 0.6062 1.7899 2.0023
H 2.0682 0.2047 2.0136
C 3.0974 2.0975 1.7178
H 3.7748 4.0073 0.9467
C 1.6696 4.1315 1.3784
C -2.1590 -1.2592 -1.2133
H 2.7750 3.0828 -0.1578
C 2.8956 3.3641 0.8928
N 0.3505 -4.5780 -3.4924